Calculated electron affinities of radicals (isolated molecules, 298.15 K, ±2 kJ/mol)

radical: anion; electron affinity (kJ/mol)
COCN(CO)C([O])=O: COCN(CO)C(=O)[O-]; 377
COc1c(S([NH])(=O)=O)cnc(C(=O)O)c1C(Cl)(C#N)N[Si](C)(C)C: COc1c(S([NH-])(=O)=O)cnc(C(=O)O)c1C(Cl)(C#N)N[Si](C)(C)C; 413
COc1c(S(N)(=O)=O)cnc(C([O])=O)c1C(Cl)(C#N)N[Si](C)(C)C: COc1c(S(N)(=O)=O)cnc(C(=O)[O-])c1C(Cl)(C#N)N[Si](C)(C)C; 453
[C]#CCC(O)(O)OC: [C-]#CCC(O)(O)OC; 343
C#CCC([O])(O)OC: C#CCC([O-])(O)OC; 310
[CH2]S(=O)C=N: [CH2-]S(=O)C=N; 215
[CH2]C(=O)OC=CCCO: [CH2-]C(=O)OC=CCCO; 220
CC(=O)OC=CCC[O]: CC(=O)OC=CCC[O-]; 202
[NH]c1cccc(C(=O)OCC(F)(F)F)c1: [NH-]c1cccc(C(=O)OCC(F)(F)F)c1; 204
[O]C(=O)C1CC(C(F)(F)F)C(=O)O1: O=C([O-])C1CC(C(F)(F)F)C(=O)O1; 429
O=C(O)[C]1CC(C(F)(F)F)C(=O)O1: O=C(O)[C-]1CC(C(F)(F)F)C(=O)O1; 214
O=C1OC(C(=O)O)C[C]1C(F)(F)F: O=C1OC(C(=O)O)C[C-]1C(F)(F)F; 318
[CH2]C(=O)Oc1cocc1SC: [CH2-]C(=O)Oc1cocc1SC; 220
COP(OC)OCB([O])O: COP(OC)OCB([O-])O; 346
N[C](C(=O)O)C1CCC1: N[C-](C(=O)O)C1CCC1; 116